**Bond strengths, calculated (isolated molecules, 298.15 K, machine-learned potential, ±1.8 kJ/mol)**

**CCSCS**

bond	radicals formed	bond dissociation enthalpy (kJ/mol)
C-S	[CH2]SCC + sulfanyl radical, [SH]	280.7
C-S	CC[S] + [CH2]S	282.3
C-S	ethyl radical, [CH2]C + [S]CS	309.6
C-C	methyl radical, [CH3] + [CH2]SCS	348.5
S-H	CCSC[S] + hydrogen atom, [H]	361.7
C-H	CCS[CH]S + hydrogen atom, [H]	377.4
C-H	C[CH]SCS + hydrogen atom, [H]	393.5
C-H	[CH2]CSCS + hydrogen atom, [H]	424.9

**CCSCS(C)(=O)=O**

bond	radicals formed	bond dissociation enthalpy (kJ/mol)
C-S	[CH2]SCC + C[S](=O)=O	270.8
C-S	CCSC[S](=O)=O + methyl radical, [CH3]	302.4
C-S	ethyl radical, [CH2]C + CS(=O)(=O)C[S]	319.2
C-S	CC[S] + [CH2]S(C)(=O)=O	322.2
C-C	methyl radical, [CH3] + [CH2]SCS(C)(=O)=O	353.7
C-H	CCS[CH]S(C)(=O)=O + hydrogen atom, [H]	388.7
C-H	C[CH]SCS(C)(=O)=O + hydrogen atom, [H]	395.4
C-H	[CH2]CSCS(C)(=O)=O + hydrogen atom, [H]	419.2
C-H	[CH2]S(=O)(=O)CSCC + hydrogen atom, [H]	437.6

**CCSCSC**

bond	radicals formed	bond dissociation enthalpy (kJ/mol)
C-S	[CH2]SCC + C[S]	278.0
C-S	CC[S] + [CH2]SC	280.7
C-S	ethyl radical, [CH2]C + CSC[S]	309.1
C-S	CCSC[S] + methyl radical, [CH3]	309.9
C-C	methyl radical, [CH3] + [CH2]SCSC	347.6
C-H	CCS[CH]SC + hydrogen atom, [H]	376.1
C-H	C[CH]SCSC + hydrogen atom, [H]	391.7
C-H	[CH2]SCSCC + hydrogen atom, [H]	394.9
C-H	[CH2]CSCSC + hydrogen atom, [H]	419.8

**CCSC[N+](=O)[O-]**

bond	radicals formed	bond dissociation enthalpy (kJ/mol)
C-N	[CH2]SCC + O=[N+][O-]	218.0
C-S	CC[S] + [CH2][N+](=O)[O-]	303.5
C-S	ethyl radical, [CH2]C + O=[N+]([O-])C[S]	317.2
C-C	methyl radical, [CH3] + [CH2]SC[N+](=O)[O-]	354.2
C-H	CCS[CH][N+](=O)[O-] + hydrogen atom, [H]	374.9
C-H	C[CH]SC[N+](=O)[O-] + hydrogen atom, [H]	395.9
C-H	[CH2]CSC[N+](=O)[O-] + hydrogen atom, [H]	419.7

**CN(C)CSCBr**

bond	radicals formed	bond dissociation enthalpy (kJ/mol)
C-Br	[CH2]SCN(C)C + bromine atom, [Br]	264.1
C-S	[CH2]N(C)C + [S]CBr	290.3
C-S	CN(C)C[S] + [CH2]Br	304.6
C-N	C[N]C + [CH2]SCBr	315.2
C-N	methyl radical, [CH3] + C[N]CSCBr	334.6
C-H	CN(C)[CH]SCBr + hydrogen atom, [H]	378.8
C-H	CN(C)CS[CH]Br + hydrogen atom, [H]	387.4
C-H	[CH2]N(C)CSCBr + hydrogen atom, [H]	397.8

**CN(C)CSCC#N**

bond	radicals formed	bond dissociation enthalpy (kJ/mol)
C-S	CN(C)C[S] + [CH2]C#N	272.3
C-S	[CH2]N(C)C + N#CC[S]	293.9
C-N	C[N]C + [CH2]SCC#N	317.5
C-N	methyl radical, [CH3] + C[N]CSCC#N	335.5
C-H	CN(C)CS[CH]C#N + hydrogen atom, [H]	360.6
C-H	CN(C)[CH]SCC#N + hydrogen atom, [H]	375.6
C-H	[CH2]N(C)CSCC#N + hydrogen atom, [H]	394.2
C-C	[CH2]SCN(C)C + [C]#N	467.8